Computed bond lengths and angles (gas phase, atoms numbered as in the SMILES, hydrogens last)

**C#Cc1ccc([S@@](C)=O)s1**

bond	length (Å)
C1#C2	1.207
C2-C3	1.415
C3:C4	1.373
C4:C5	1.418
C5:C6	1.367
C6-S7	1.779
S7-C8	1.799
S7=O9	1.477
C6:S10	1.716
S10:C3	1.730

angle	value (degrees)
C1-C2-C3	178.9
C2-C3-C4	128.5
C2-C3-S10	120.2
C4-C3-S10	111.3
C3-C4-C5	112.9
C4-C5-C6	112.0
C5-C6-S7	123.3
C5-C6-S10	112.5
S7-C6-S10	124.0
C6-S7-C8	96.4
C6-S7-O9	105.6
C8-S7-O9	106.7
C6-S10-C3	91.3

**CC(=O)Nc1cc(Oc2cc(O)ns2)c(C)nc1N**

bond	length (Å)
C1-C2	1.507
C2=O3	1.220
C2-N4	1.363
N4-C5	1.416
C5:C6	1.383
C6:C7	1.384
C7-O8	1.394
O8-C9	1.346
C9:C10	1.363
C10:C11	1.418
C11-O12	1.345
C11:N13	1.308
N13:S14	1.661
C7:C15	1.389
C15-C16	1.497
C15:N17	1.335
N17:C18	1.336
C18-N19	1.373
C18:C5	1.411
S14:C9	1.727

angle	value (degrees)
C1-C2-O3	122.0
C1-C2-N4	115.2
O3-C2-N4	122.7
C2-N4-C5	126.2
N4-C5-C6	118.9
N4-C5-C18	122.9
C6-C5-C18	118.0
C5-C6-C7	119.0
C6-C7-O8	119.7
C6-C7-C15	120.3
O8-C7-C15	120.0
C7-O8-C9	114.9
O8-C9-C10	125.5
O8-C9-S14	124.1

**C=C/C(CC(C)(C)C)=N/C**

bond	length (Å)
C1=C2	1.336
C2-C3	1.476
C3-C4	1.512
C4-C5	1.547
C5-C6	1.527
C5-C7	1.527
C5-C8	1.527
C3=N9	1.283
N9-C10	1.446

angle	value (degrees)
C1-C2-C3	126.9
C2-C3-C4	119.5
C2-C3-N9	113.7
C4-C3-N9	126.8
C3-C4-C5	115.9
C4-C5-C6	107.3
C4-C5-C7	111.1
C4-C5-C8	111.6
C6-C5-C7	109.1
C6-C5-C8	108.9
C7-C5-C8	108.8
C3-N9-C10	122.3

**O=C1C=CCCC1**

bond	length (Å)
O1=C2	1.216
C2-C3	1.476
C3=C4	1.340
C4-C5	1.499
C5-C6	1.523
C6-C7	1.524
C7-C2	1.512

angle	value (degrees)
O1-C2-C3	121.4
O1-C2-C7	122.2
C3-C2-C7	116.4
C2-C3-C4	121.8
C3-C4-C5	123.2
C4-C5-C6	111.5
C5-C6-C7	110.6
C6-C7-C2	111.7

**COC(=O)c1ccc2cc(OC)oc2c1**

bond	length (Å)
C1-O2	1.430
O2-C3	1.345
C3=O4	1.207
C3-C5	1.482
C5:C6	1.403
C6:C7	1.386
C7:C8	1.397
C8:C9	1.439
C9:C10	1.359
C10-O11	1.325
O11-C12	1.423
C10:O13	1.353
O13:C14	1.373
C14:C15	1.376
C15:C5	1.396
C14:C8	1.399

angle	value (degrees)
C1-O2-C3	114.3
O2-C3-O4	123.0
O2-C3-C5	112.4
O4-C3-C5	124.7
C3-C5-C6	117.7
C3-C5-C15	121.2
C6-C5-C15	121.1
C5-C6-C7	121.5
C6-C7-C8	118.4
C7-C8-C9	135.5
C7-C8-C14	118.6
C9-C8-C14	105.9
C8-C9-C10	104.8
C9-C10-O11	133.8

**O=C(O)C/C=C/C(=O)C[N+](=O)[O-]**

bond	length (Å)
O1=C2	1.201
C2-O3	1.345
C2-C4	1.508
C4-C5	1.491
C5=C6	1.337
C6-C7	1.472
C7=O8	1.211
C7-C9	1.527
C9-N10	1.494
N10=O11	1.221
N10-O12	1.219

angle	value (degrees)
O1-C2-O3	123.3
O1-C2-C4	125.6
O3-C2-C4	111.1
C2-C4-C5	111.8
C4-C5-C6	123.3
C5-C6-C7	123.9
C6-C7-O8	121.7
C6-C7-C9	119.1
O8-C7-C9	119.2
C7-C9-N10	110.8
C9-N10-O11	117.9
C9-N10-O12	116.3
O11-N10-O12	125.7